# Geometry and vibrations (calculated, isolated molecules, Å, at the energy minimum)

## O=C(CCCO)Cc1ccc(C(F)(F)F)cc1, C12H13F3O2

Harmonic vibrations (cm^-1): 16, 28, 41, 55, 62, 73, 116, 166, 177, 212, 231, 246, 293, 320, 333, 378, 409, 412, 424, 480, 504, 544, 584, 594, 623, 644, 650, 742, 758, 765, 824, 840, 857, 874, 903, 948, 963, 977, 994, 1038, 1068, 1068, 1090, 1097, 1116, 1135, 1169, 1184, 1206, 1210, 1217, 1226, 1239, 1277, 1298, 1319, 1338, 1350, 1360, 1386, 1404, 1449, 1452, 1465, 1478, 1480, 1532, 1558, 1629, 1667, 1767, 3014, 3037, 3049, 3061, 3065, 3101, 3115, 3128, 3182, 3184, 3207, 3213, 3848
Zero-point energy: 6.357 eV
Entropy at 298.15 K (vibrations below 60 cm^-1 counted as 60): 544.9 J/(mol K)
Rotational constants (GHz): 0.889, 0.265, 0.240

30
O=C(CCCO)Cc1ccc(C(F)(F)F)cc1
O -3.03 0.06 1.13
C -2.22 -0.78 0.80
C -1.30 -1.45 1.80
C -0.85 -0.50 2.90
C 0.00 0.63 2.38
O 1.14 0.06 1.75
C -2.06 -1.18 -0.66
C -0.81 -0.50 -1.17
C -0.78 0.89 -1.29
C 0.38 1.54 -1.66
C 1.53 0.80 -1.93
C 2.81 1.52 -2.25
F 3.65 0.76 -2.95
F 2.60 2.64 -2.94
F 3.46 1.88 -1.12
C 1.52 -0.58 -1.83
C 0.34 -1.23 -1.45
H -0.43 -1.86 1.28
H -1.85 -2.29 2.22
H -0.28 -1.06 3.65
H -1.73 -0.08 3.40
H 0.30 1.28 3.20
H -0.57 1.23 1.66
H 1.60 0.75 1.26
H -2.94 -0.85 -1.20
H -1.96 -2.26 -0.74
H -1.67 1.46 -1.07
H 0.40 2.62 -1.76
H 2.41 -1.15 -2.04
H 0.33 -2.31 -1.36

## O=C(CCCO)Cc1ccc(F)cc1, C11H13FO2

Harmonic vibrations (cm^-1): 20, 30, 44, 79, 113, 154, 167, 245, 278, 306, 334, 372, 411, 419, 422, 451, 486, 517, 567, 614, 647, 714, 765, 769, 831, 840, 847, 867, 888, 917, 955, 978, 980, 1034, 1036, 1090, 1109, 1120, 1138, 1180, 1181, 1223, 1237, 1250, 1268, 1297, 1305, 1326, 1345, 1374, 1388, 1410, 1444, 1450, 1457, 1470, 1483, 1526, 1554, 1643, 1659, 1760, 3018, 3025, 3043, 3048, 3074, 3079, 3098, 3105, 3180, 3190, 3216, 3217, 3799
Zero-point energy: 6.005 eV
Entropy at 298.15 K (vibrations below 60 cm^-1 counted as 60): 482.9 J/(mol K)
Rotational constants (GHz): 1.194, 0.385, 0.336

27
O=C(CCCO)Cc1ccc(F)cc1
O -0.48 -1.05 2.48
C -0.04 -1.14 1.35
C -0.88 -1.60 0.18
C -2.38 -1.59 0.46
C -2.99 -0.20 0.37
O -2.34 0.74 1.22
C 1.42 -0.84 1.06
C 1.60 0.24 0.02
C 2.48 0.06 -1.05
C 2.65 1.06 -2.00
C 1.92 2.22 -1.88
F 2.08 3.19 -2.80
C 1.03 2.43 -0.84
C 0.87 1.43 0.11
H -0.54 -2.61 -0.05
H -0.64 -0.99 -0.69
H -2.57 -2.02 1.44
H -2.89 -2.23 -0.27
H -2.89 0.19 -0.64
H -4.06 -0.25 0.60
H -2.15 0.30 2.05
H 1.89 -0.56 2.00
H 1.89 -1.76 0.71
H 3.04 -0.86 -1.13
H 3.33 0.93 -2.83
H 0.47 3.35 -0.79
H 0.16 1.57 0.91

## O=C(CCCO)Cc1ccco1, C9H12O3

Harmonic vibrations (cm^-1): 38, 53, 72, 92, 134, 188, 198, 291, 307, 320, 394, 490, 537, 553, 603, 610, 663, 749, 754, 786, 820, 836, 877, 883, 899, 916, 951, 980, 1031, 1049, 1078, 1096, 1109, 1128, 1177, 1193, 1205, 1242, 1268, 1287, 1305, 1320, 1344, 1388, 1414, 1426, 1437, 1459, 1485, 1497, 1517, 1545, 1638, 1752, 3018, 3045, 3058, 3066, 3091, 3102, 3124, 3138, 3258, 3270, 3295, 3763
Zero-point energy: 5.431 eV
Entropy at 298.15 K (vibrations below 60 cm^-1 counted as 60): 446.9 J/(mol K)
Rotational constants (GHz): 1.577, 0.649, 0.569

24
O=C(CCCO)Cc1ccco1
O -0.27 -0.74 -2.48
C -0.77 -0.62 -1.38
C -1.31 0.72 -0.92
C -0.20 1.62 -0.35
C 1.03 1.70 -1.24
O 0.71 2.03 -2.58
C -0.83 -1.79 -0.42
C -0.16 -1.46 0.86
C 1.14 -1.52 1.27
C 1.17 -0.96 2.59
C -0.10 -0.60 2.88
O -0.93 -0.90 1.84
H -2.08 0.57 -0.17
H -1.74 1.20 -1.79
H 0.11 1.26 0.64
H -0.62 2.61 -0.22
H 1.69 2.49 -0.88
H 1.59 0.76 -1.20
H 0.37 1.22 -2.99
H -0.34 -2.64 -0.90
H -1.87 -2.04 -0.23
H 1.96 -1.91 0.71
H 2.02 -0.84 3.23
H -0.57 -0.16 3.73